Calculated conformers (isolated molecules, atoms numbered as in the SMILES, hydrogens last, machine-learned potential, ±0.1 kcal/mol):

**NC/C=C\COO**

conformer: shape | ΔE (kcal/mol)
- 1: H8-N1-C2-C3 -59°; N1-C2-C3-C4 -86°; C3-C4-C5-O6 20°; C4-C5-O6-O7 72°; C5-O6-O7-H16 -100°; hydrogen bond O7-H···N1 1.83 Å | 0.00
- 2: H8-N1-C2-C3 -172°; N1-C2-C3-C4 -91°; C3-C4-C5-O6 84°; C4-C5-O6-O7 -90°; C5-O6-O7-H16 80°; hydrogen bond O7-H···N1 1.92 Å | 2.55
- 3: H8-N1-C2-C3 68°; N1-C2-C3-C4 -125°; C3-C4-C5-O6 -104°; C4-C5-O6-O7 71°; C5-O6-O7-H16 -93° | 4.31
- 4: H8-N1-C2-C3 -62°; N1-C2-C3-C4 -120°; C3-C4-C5-O6 119°; C4-C5-O6-O7 171°; C5-O6-O7-H16 119° | 5.26
- 5: H8-N1-C2-C3 -62°; N1-C2-C3-C4 -115°; C3-C4-C5-O6 -108°; C4-C5-O6-O7 -172°; C5-O6-O7-H16 -115° | 5.47

**Nc1ccc(/C=C/COO)cc1**

- 1: H13-N1-C2-C3 157°; C4-C5-C6-C7 -175°; C6-C7-C8-O9 -112°; C7-C8-O9-O10 71°; C8-O9-O10-H21 -83° | 0.00
- 2: H13-N1-C2-C3 158°; C4-C5-C6-C7 -176°; C6-C7-C8-O9 -117°; C7-C8-O9-O10 -172°; C8-O9-O10-H21 -115° | 0.99
- 3: H13-N1-C2-C3 -157°; C4-C5-C6-C7 6°; C6-C7-C8-O9 -110°; C7-C8-O9-O10 -69°; C8-O9-O10-H21 112° | 1.20
- 4: H13-N1-C2-C3 -156°; C4-C5-C6-C7 -177°; C6-C7-C8-O9 -117°; C7-C8-O9-O10 -177°; C8-O9-O10-H21 119° | 1.22
- 5: H13-N1-C2-C3 -26°; C4-C5-C6-C7 -171°; C6-C7-C8-O9 19°; C7-C8-O9-O10 73°; C8-O9-O10-H21 -81° | 1.26

**Nc1ccc(/C=C\COO)cc1**

- 1: H13-N1-C2-C3 27°; C4-C5-C6-C7 -147°; C6-C7-C8-O9 -94°; C7-C8-O9-O10 180°; C8-O9-O10-H21 115° | 0.00
- 2: H13-N1-C2-C3 157°; C4-C5-C6-C7 -147°; C6-C7-C8-O9 -88°; C7-C8-O9-O10 -64°; C8-O9-O10-H21 98° | 0.16
- 3: H13-N1-C2-C3 157°; C4-C5-C6-C7 -143°; C6-C7-C8-O9 -119°; C7-C8-O9-O10 70°; C8-O9-O10-H21 -92° | 0.25
- 4: H13-N1-C2-C3 157°; C4-C5-C6-C7 135°; C6-C7-C8-O9 -8°; C7-C8-O9-O10 -68°; C8-O9-O10-H21 100° | 1.23

**O=C/C=C/COO**

- 1: O1-C2-C3-C4 -179°; C3-C4-C5-O6 1°; C4-C5-O6-O7 72°; C5-O6-O7-H13 125° | 0.00
- 2: O1-C2-C3-C4 180°; C3-C4-C5-O6 -134°; C4-C5-O6-O7 64°; C5-O6-O7-H13 120° | 0.10
- 3: O1-C2-C3-C4 180°; C3-C4-C5-O6 -121°; C4-C5-O6-O7 73°; C5-O6-O7-H13 -108° | 0.15
- 4: O1-C2-C3-C4 179°; C3-C4-C5-O6 0°; C4-C5-O6-O7 -177°; C5-O6-O7-H13 -123° | 0.48
- 5: O1-C2-C3-C4 180°; C3-C4-C5-O6 128°; C4-C5-O6-O7 171°; C5-O6-O7-H13 119° | 0.63